Computed isomers (gas phase, 298.15 K):

C10H9N5O3 (±3 kJ/mol):

isomer: enthalpy above the lowest of these (kJ/mol)
Cc1ncc(C(=O)Nc2ccc([N+](=O)[O-])nc2)[nH]1: 83.9
COC(=O)Cc1nc2cnc(C#N)c(NO)c2[nH]1: 0.0
COC(=O)c1n[nH]nc1C(=O)Cc1ccnnc1: 88.7
NCOc1cnccc1OC(=O)c1cnncn1: 71.5

C6H11ClN2O2 (±0.9 kJ/mol):

CN(C)CC(=O)O/N=C/CCl: 0.0
CN(C)CC(=O)O/N=C\CCl: 2.3

C6H11NOS (±0.8 kJ/mol):

CN(C)C1=C[C@H]1[S@@](C)=O: 0.0
CN(C)C1=C[C@H]1[S@](C)=O: 1.3

C6H12N2S (±1.7 kJ/mol):

C1C[C@H]2CNCS[C@H]2N1: 15.6
CN1CN[C@H]2CS[C@H]2C1: 77.7
C1N[C@H]2CNC[C@@H]2CS1: 22.2
CS[C@H](CN)CCC#N: 0.0
C1C[C@H]2SCNC[C@H]2N1: 15.3

C10H17O4P (±1 kJ/mol):

C#C[C@H]1CCC[C@H](OP(=O)(OC)OC)C1: 0.0
C#C[C@H]1CCC[C@@H](OP(=O)(OC)OC)C1: 2.6

C8H15O2P (±2 kJ/mol):

C=CCC(=O)C[C@H](O)P(C)C: 51.3
CCCOC(=O)/C=C/P(C)C: 0.8
C=C[C@H](O)CC(=O)CP(C)C: 42.9
CC(=O)C/C=C(\O)CP(C)C: 3.2
C#CCC(OC)(OC)P(C)C: 247.2
CC(=O)CC/C(O)=C\P(C)C: 0.0

C6H6N6O3S2 (±3 kJ/mol):

NS(=O)(=O)c1nnc2c(S)nnc(CO)c2n1: 162.8
CC(=O)c1nsc(S(=O)(=O)Nc2nnc[nH]2)n1: 0.0

C10H18F2N2OS (±1.1 kJ/mol):

NN[C@H]1[C@@H](C(F)F)CC[C@@]1(O)SCC1CC1: 9.0
NN[C@H]1[C@H](C(F)F)CC[C@]1(O)SCC1CC1: 0.0
NN[C@H]1[C@H](C(F)F)CC[C@@]1(O)SCC1CC1: 10.6
NN[C@H]1[C@@H](C(F)F)CC[C@]1(O)SCC1CC1: 13.7